Calculated positions (Å), a relaxed molecule. Atoms in the order of the SMILES, hydrogens last

{"atoms": ["O", "C", "C", "C", "C", "O", "O", "C", "C", "C", "C", "C", "C", "F", "F", "F", "C", "C", "H", "H", "H", "H", "H", "H", "H", "H", "H", "H", "H"],
 "positions": [[0.717, -0.655, 1.958], [1.669, -0.152, 1.4], [2.488, 0.962, 1.905], [2.159, 1.703, 2.971], [0.936, 1.53, 3.839], [0.928, 0.313, 4.555], [2.12, -0.569, 0.207], [1.373, -1.644, -0.401], [0.169, -1.124, -1.132], [0.326, -0.53, -2.384], [-0.772, -0.029, -3.07], [-2.037, -0.128, -2.5], [-3.234, 0.362, -3.259], [-2.932, 1.388, -4.062], [-3.75, -0.602, -4.038], [-4.213, 0.766, -2.443], [-2.206, -0.719, -1.254], [-1.101, -1.213, -0.571], [3.386, 1.176, 1.343], [2.837, 2.505, 3.235], [0.04, 1.624, 3.219], [0.912, 2.323, 4.583], [0.767, -0.368, 3.892], [2.079, -2.1, -1.089], [1.089, -2.359, 0.367], [1.312, -0.457, -2.823], [-0.649, 0.433, -4.038], [-3.191, -0.785, -0.817], [-1.22, -1.654, 0.407]]}

Bonds of each atom but hydrogen, with their lengths:
O1: C2 1.213
C2: O1 1.213, C3 1.472, O7 1.342
C3: C2 1.472, C4 1.339, H19 1.081
C4: C3 1.339, C5 1.510, H20 1.083
C5: C4 1.510, O6 1.412, H21 1.094, H22 1.088
O6: C5 1.412, H23 0.964
O7: C2 1.342, C8 1.443
C8: O7 1.443, C9 1.501, H24 1.086, H25 1.087
C9: C8 1.501, C10 1.395, C18 1.391
C10: C9 1.395, C11 1.388, H26 1.082
C11: C10 1.388, C12 1.391, H27 1.080
C12: C11 1.391, C13 1.500, C17 1.389
C13: C12 1.500, F14 1.337, F15 1.343, F16 1.337
F14: C13 1.337
F15: C13 1.343
F16: C13 1.337
C17: C12 1.389, C18 1.390, H28 1.080
C18: C9 1.391, C17 1.390, H29 1.079

Double bonds: O1=C2, C3=C4
Aromatic bonds: C9:C10, C9:C18, C10:C11, C11:C12, C12:C17, C17:C18

SMILES: O=C(/C=C\CO)OCc1ccc(C(F)(F)F)cc1